Computed reaction thermochemistry (gas phase, 298.15 K, machine-learned potential, ±0.6 kcal/mol)

reaction: heat of reaction (kcal/mol), ΔG (kcal/mol)
- Cc1sncc1CNN + O[N+](=O)[O-] = Cc1snc([N+](=O)[O-])c1CNN + O: -27.8, -25.9
- Cc1sncc1CNN + ClCl = NNCc1cnsc1CCl + Cl: -26.4, -25.6
- Cc1sncc1CNN + ClCl = Cc1sncc1C(Cl)NN + Cl: -34.0, -33.2
- CC(=O)CC=NOC(=O)CCl + ClCl = CC(=O)C(Cl)C=NOC(=O)CCl + Cl: -24.2, -24.0
- CC(=O)CC=NOC(=O)CCl + [H][H] = CC(O)CC=NOC(=O)CCl: -15.7, -5.6
- CC(=O)CC=NOC(=O)CCl + [H][H] = CC(=O)CCNOC(=O)CCl: -18.9, -10.2
- CC(=O)CC=NOC(=O)CCl + CN = CN=C(C)CC=NOC(=O)CCl + O: -0.1, 1.5